Bond lengths and angles of COCc1ccc(CC#N)[nH]1 (calculated, gas phase, atoms numbered as in the SMILES, hydrogens last)

| bond | length (Å) |
| --- | --- |
| C1-O2 | 1.414 |
| O2-C3 | 1.415 |
| C3-C4 | 1.491 |
| C4:C5 | 1.373 |
| C5:C6 | 1.424 |
| C6:C7 | 1.372 |
| C7-C8 | 1.496 |
| C8-C9 | 1.466 |
| C9#N10 | 1.156 |
| C7:N11 | 1.370 |
| N11:C4 | 1.371 |

| angle | value (degrees) |
| --- | --- |
| C1-O2-C3 | 112.2 |
| O2-C3-C4 | 112.3 |
| C3-C4-C5 | 132.1 |
| C3-C4-N11 | 120.3 |
| C5-C4-N11 | 107.6 |
| C4-C5-C6 | 107.5 |
| C5-C6-C7 | 107.2 |
| C6-C7-C8 | 130.2 |
| C6-C7-N11 | 107.9 |
| C8-C7-N11 | 121.9 |
| C7-C8-C9 | 111.9 |
| C8-C9-N10 | 177.1 |
| C7-N11-C4 | 109.8 |